Computed bonds broken and formed (gas phase, 298.15 K, bond dissociation enthalpies in kJ/mol, ±2 kJ/mol):

O=Cc1ccc(C2CC2)o1 + water, O → O=Cc1ccc(O)o1 + cyclopropane, C1CC1: ΔH 54.4 kJ/mol
  broken: C-C in O=Cc1ccc(C2CC2)o1 513.1, O-H in water, O 496.4
  formed: C-O in O=Cc1ccc(O)o1 500.4, C-H in cyclopropane, C1CC1 454.7

O=Cc1ccc(CCl)o1 + hydrogen peroxide, OO → O=C(O)c1ccc(CCl)o1 + water, O: ΔH -359.1 kJ/mol
  broken: C-H in O=Cc1ccc(CCl)o1 383.6, O-O in hydrogen peroxide, OO 209.5
  formed: C-O in O=C(O)c1ccc(CCl)o1 455.8, H-O in water, O 496.4

O=Cc1ccc(Cc2ccccc2)o1 + bromine, BrBr → O=CBr + Brc1ccc(Cc2ccccc2)o1: ΔH -1.1 kJ/mol
  broken: C-C in O=Cc1ccc(Cc2ccccc2)o1 447.2, Br-Br in bromine, BrBr 192.5
  formed: C-Br in O=CBr 283.1, C-Br in Brc1ccc(Cc2ccccc2)o1 357.7

O=Cc1ccc(P(=O)(O)O)o1 + hydrogen peroxide, OO → phosphoric acid, O=P(O)(O)O + O=Cc1ccc(O)o1: ΔH -358.0 kJ/mol
  broken: P-C in O=Cc1ccc(P(=O)(O)O)o1 448.9, O-O in hydrogen peroxide, OO 209.5
  formed: P-O in phosphoric acid, O=P(O)(O)O 516.0, C-O in O=Cc1ccc(O)o1 500.4

2-formylfuran, O=Cc1ccco1 + hydrogen sulfide, S → 2-mercaptofuran, Sc1ccco1 + formaldehyde, C=O: ΔH 60.7 kJ/mol
  broken: C-C in 2-formylfuran, O=Cc1ccco1 445.2, S-H in hydrogen sulfide, S 380.5
  formed: C-S in 2-mercaptofuran, Sc1ccco1 396.5, C-H in formaldehyde, C=O 368.5

O=NOc1ccc(C2CC2)o1 + hydrogen, [H][H] → O=NO + 2-cyclopropylfuran, c1coc(C2CC2)c1: ΔH -59.7 kJ/mol
  broken: O-C in O=NOc1ccc(C2CC2)o1 334.7, H-H in hydrogen, [H][H] 435.4
  formed: O-H in O=NO 330.3, C-H in 2-cyclopropylfuran, c1coc(C2CC2)c1 499.5

2-nitroaminofuran, O=[N+]([O-])Nc1ccco1 + chlorine, ClCl → hydrogen chloride, Cl + O=[N+]([O-])Nc1cc(Cl)co1: ΔH -105.4 kJ/mol
  broken: H-C in 2-nitroaminofuran, O=[N+]([O-])Nc1ccco1 503.8, Cl-Cl in chlorine, ClCl 242.0
  formed: H-Cl in hydrogen chloride, Cl 431.1, C-Cl in O=[N+]([O-])Nc1cc(Cl)co1 420.1